**Computed bond dissociation enthalpies (gas phase, 298.15 K, ±0.02 eV)**

**CN(C)C(C)(C)CC#N**

bond: radicals formed, bond dissociation enthalpy (eV)
C-C: [CH2]C(C)(C)N(C)C + [C]#N, 5.271
C-H: [CH2]C(C)(CC#N)N(C)C + [H], 4.407
C-H: CN(C)C(C)(C)[CH]C#N + [H], 4.011
C-H: [CH2]N(C)C(C)(C)CC#N + [H], 3.945
C-C: C[C](CC#N)N(C)C + [CH3], 3.547
C-N: [CH3] + C[N]C(C)(C)CC#N, 3.275
C-N: C[N]C + C[C](C)CC#N, 3.266
C-C: C[C](C)N(C)C + [CH2]C#N, 3.235

**NCCC(=O)Nc1ccccc1**

C-H: NCCC(=O)Nc1cc[c]cc1 + [H], 4.912
C-H: NCCC(=O)Nc1[c]cccc1 + [H], 4.905
C-H: NCCC(=O)Nc1c[c]ccc1 + [H], 4.871
C-N: [NH]C(=O)CCN + [c]1ccccc1, 4.850
N-H: [NH]CCC(=O)Nc1ccccc1 + [H], 4.366
N-H: NCCC(=O)[N]c1ccccc1 + [H], 4.260
C-H: NC[CH]C(=O)Nc1ccccc1 + [H], 4.151
C-H: N[CH]CC(=O)Nc1ccccc1 + [H], 4.017
C-C: [CH2]CN + O=[C]Nc1ccccc1, 3.940
C-N: [NH2] + [CH2]CC(=O)Nc1ccccc1, 3.865
C-N: NCC[C]=O + [NH]c1ccccc1, 3.715
C-C: [CH2]N + [CH2]C(=O)Nc1ccccc1, 3.546

**c1ccc(Cc2cc(C3CO3)[nH]n2)cc1**

C-H: [c]1c(Cc2ccccc2)n[nH]c1C1CO1 + [H], 5.234
C-C: [c]1cc(Cc2ccccc2)n[nH]1 + [CH]1CO1, 5.056
C-H: [c]1ccc(Cc2cc(C3CO3)[nH]n2)cc1 + [H], 4.890
C-H: [c]1ccccc1Cc1cc(C2CO2)[nH]n1 + [H], 4.880
C-H: [c]1cccc(Cc2cc(C3CO3)[nH]n2)c1 + [H], 4.870
N-H: C1=C(C2CO2)[N]N=C1Cc1ccccc1 + [H], 4.514
C-H: [CH]1OC1c1cc(Cc2ccccc2)n[nH]1 + [H], 4.504
C-H: c1ccc(Cc2cc([C]3CO3)[nH]n2)cc1 + [H], 4.284
C-C: [CH2]c1ccccc1 + [c]1cc(C2CO2)[nH]n1, 4.198
C-C: [c]1ccccc1 + [CH2]c1cc(C2CO2)[nH]n1, 4.028
C-H: [CH](c1ccccc1)c1cc(C2CO2)[nH]n1 + [H], 3.553

**Cc1snnc1S(=O)(=O)C1CNCNc2oc(C(N)=O)nc21**

N-H: Cc1snnc1S(=O)(=O)C1CNCNc2oc(C([NH])=O)nc21 + [H], 4.857
C-C: [CH3] + NC(=O)c1nc2c(o1)NCNCC2S(=O)(=O)c1[c]snn1, 4.773
C-C: Cc1snnc1S(=O)(=O)C1CNCNc2o[c]nc21 + N[C]=O, 4.607
N-H: Cc1snnc1S(=O)(=O)C1C[N]CNc2oc(C(N)=O)nc21 + [H], 4.402
C-N: Cc1snnc1S(=O)(=O)C1CNCNc2oc([C]=O)nc21 + [NH2], 4.341
C-H: Cc1snnc1S(=O)(=O)C1[CH]NCNc2oc(C(N)=O)nc21 + [H], 4.031
C-H: Cc1snnc1S(=O)(=O)C1CN[CH]Nc2oc(C(N)=O)nc21 + [H], 3.981
C-H: [CH2]c1snnc1S(=O)(=O)C1CNCNc2oc(C(N)=O)nc21 + [H], 3.761
C-H: Cc1snnc1S(=O)(=O)[C]1CNCNc2oc(C(N)=O)nc21 + [H], 3.728
N-H: Cc1snnc1S(=O)(=O)C1CNC[N]c2oc(C(N)=O)nc21 + [H], 3.540
C-S: Cc1[c]nns1 + NC(=O)c1nc2c(o1)NCNCC2[S](=O)=O, 3.483
C-S: Cc1snnc1[S](=O)=O + NC(=O)c1nc2c(o1)NCNC[CH]2, 2.799